## Computed proton affinities of C#CC(N)C(=O)OCC(C)=O (gas phase, 298.15 K, ±0.5 kcal/mol)

ion formed: atom; proton affinity (kcal/mol)
C#CC([NH3+])C(=O)OCC(C)=O: N; 220.7
C#CC(N)C(=[OH+])OCC(C)=O: O; 209.8